# Reaction thermochemistry, computed (gas phase, 298.15 K, ±0.019 to 0.04 eV)

| reaction | type | reaction enthalpy (eV) | ΔG (eV) | log10 K |
| --- | --- | --- | --- | --- |
| C#CC(=N)CCl + methane, C -> propyne, C#CC + N=CCCl | exchange of groups with methane | 0.175 | 0.127 | -2.1 |
| C#CC(=N)CCl + chlorine, ClCl -> C#CC(=N)C(Cl)Cl + hydrogen chloride, Cl | chlorination of a saturated carbon | -1.094 | -1.076 | 18.2 |
| C#CC(=N)CCl + water, O -> C#CC(=N)CO + hydrogen chloride, Cl | exchange of chlorine for hydroxyl | 0.060 | 0.091 | -1.5 |
| C#CC(=N)CCl + methane, C -> C#CC=N + chloroethane, CCCl | exchange of groups with methane | 0.224 | 0.139 | -2.3 |
| CC(CC[N+](=O)[O-])C1CC1 + chlorine, ClCl -> CC(Cl)(CC[N+](=O)[O-])C1CC1 + hydrogen chloride, Cl | chlorination of a saturated carbon | -1.360 | -1.315 | 22.2 |
| CC(CC[N+](=O)[O-])C1CC1 + chlorine, ClCl -> CC(CC[N+](=O)[O-])C1(Cl)CC1 + hydrogen chloride, Cl | chlorination of a saturated carbon | -1.344 | -1.300 | 22.0 |
| CC(CC[N+](=O)[O-])C1CC1 + 3 hydrogen, [H][H] -> CC(CCN)C1CC1 + 2 water, O | reduction of the nitro group with hydrogen | -4.387 | -4.254 | 71.9 |
| CC(CC[N+](=O)[O-])C1CC1 + methane, C -> ethylcyclopropane, CCC1CC1 + CCC[N+](=O)[O-] | exchange of groups with methane | 0.227 | 0.100 | -1.7 |
| COC1CCN(CN)C1 + chlorine, ClCl -> NCN1CCC(OCCl)C1 + hydrogen chloride, Cl | chlorination of a saturated carbon | -1.394 | -1.374 | 23.2 |
| COC1CCN(CN)C1 + chlorine, ClCl -> COC1(Cl)CCN(CN)C1 + hydrogen chloride, Cl | chlorination of a saturated carbon | -1.451 | -1.419 | 24.0 |
| CC(=O)NN1CCCC1 + chlorine, ClCl -> O=C(CCl)NN1CCCC1 + hydrogen chloride, Cl | chlorination of a saturated carbon | -1.101 | -1.053 | 17.8 |
| CC(=O)NN1CCCC1 + methane, C -> ethane, CC + O=CNN1CCCC1 | exchange of groups with methane | 0.374 | 0.353 | -6.0 |
| CC(=O)NN1CCCC1 + water, O -> acetic acid, CC(=O)O + NN1CCCC1 | hydrolysis of the C(=O)-N bond | 0.184 | 0.140 | -2.4 |
| CC(=O)NN1CCCC1 + chlorine, ClCl -> CC(=O)NN1CCC(Cl)C1 + hydrogen chloride, Cl | chlorination of a saturated carbon | -1.321 | -1.265 | 21.4 |
| CC(CO)C1CC1 + hydrogen, [H][H] -> CCCC(C)CO | opening of the three-membered ring with hydrogen | -1.500 | -1.191 | 20.1 |
| CC(CO)C1CC1 -> CC(C=O)C1CC1 + hydrogen, [H][H] | loss of hydrogen from the alcohol | 0.759 | 0.363 | -6.1 |
| CC(CO)C1CC1 + methane, C -> ethane, CC + (2-hydroxyethyl)cyclopropane, OCCC1CC1 | exchange of groups with methane | 0.204 | 0.161 | -2.7 |
| CC(CO)C1CC1 -> isopropenylcyclopropane, C=C(C)C1CC1 + water, O | loss of water | 0.315 | -0.182 | 3.1 |
| ClCC=CC=CC1CC1 + chlorine, ClCl -> ClCC=CC=CC1CC1Cl + hydrogen chloride, Cl | chlorination of a saturated carbon | -1.229 | -1.202 | 20.3 |
| ClCC=CC=CC1CC1 + water, O -> OCC=CC=CC1CC1 + hydrogen chloride, Cl | exchange of chlorine for hydroxyl | 0.260 | 0.280 | -4.7 |
| ClCC=CC=CC1CC1 + methane, C -> vinylcyclopropane, C=CC1CC1 + CC=CCCl | exchange of groups with methane | 0.382 | 0.288 | -4.9 |
| ClCC=CC=CC1CC1 + hydrogen bromide, Br -> ClCC(Br)CC=CC1CC1 | addition of hydrogen bromide to the C=C bond | -0.625 | -0.115 | 1.9 |
| C=C(C)COCOC + hydrogen, [H][H] -> COCOCC(C)C | hydrogenation of the C=C bond | -1.276 | -0.894 | 15.1 |
| C=C(C)COCOC + hydrogen chloride, Cl -> COCOCC(C)CCl | addition of hydrogen chloride to the C=C bond | -0.624 | -0.146 | 2.5 |
| C=C(C)COCOC + 1,3-butadiene, C=CC=C -> COCOCC1(C)CC=CCC1 | Diels-Alder reaction with 1,3-butadiene | -1.721 | -1.042 | 17.6 |
| C=C(C)COCOC + methane, C -> C=CCOCOC + ethane, CC | exchange of groups with methane | 0.285 | 0.247 | -4.2 |
| N#CC(S)NC(=O)c1ccccc1 + water, O -> NC(=O)C(S)NC(=O)c1ccccc1 | addition of water to the C≡N bond | -1.105 | -0.602 | 10.2 |
| N#CC(S)NC(=O)c1ccccc1 + nitric acid, O[N+](=O)[O-] -> N#CC(S)NC(=O)c1ccc([N+](=O)[O-])cc1 + water, O | nitration of the aromatic ring with nitric acid | -1.229 | -1.166 | 19.7 |
| N#CC(S)NC(=O)c1ccccc1 + chlorine, ClCl -> N#CC(S)NC(=O)c1ccc(Cl)cc1 + hydrogen chloride, Cl | chlorination of the aromatic ring | -1.251 | -1.226 | 20.7 |
| N#CC(S)NC(=O)c1ccccc1 + chlorine, ClCl -> N#CC(S)NC(=O)c1cccc(Cl)c1 + hydrogen chloride, Cl | chlorination of the aromatic ring | -1.235 | -1.205 | 20.4 |
| C#CCC=CC(C)=O + hydrogen bromide, Br -> C#CCCC(Br)C(C)=O | addition of hydrogen bromide to the C=C bond | -0.659 | -0.180 | 3.0 |
| C#CCC=CC(C)=O + hydrogen cyanide, C#N -> C#CCC=CC(C)(O)C#N | addition of hydrogen cyanide to the carbonyl group | -0.388 | 0.117 | -2.0 |
| C#CCC=CC(C)=O + hydroxylamine, NO -> C#CCC=CC(C)=NO + water, O | oxime formation | -0.498 | -0.434 | 7.3 |
| C#CCC=CC(C)=O + methanol, CO -> C#CCC=CC(C)(O)OC | addition of methanol to the carbonyl group | -0.275 | 0.313 | -5.3 |
| COCC(C)=O + chlorine, ClCl -> COC(Cl)C(C)=O + hydrogen chloride, Cl | chlorination of a saturated carbon | -1.398 | -1.366 | 23.1 |
| COCC(C)=O + hydroxylamine, NO -> COCC(C)=NO + water, O | oxime formation | -0.500 | -0.436 | 7.4 |
| COCC(C)=O + chlorine, ClCl -> CC(=O)COCCl + hydrogen chloride, Cl | chlorination of a saturated carbon | -1.374 | -1.343 | 22.7 |
| COCC(C)=O + hydrogen, [H][H] -> COCC(C)O | hydrogenation of the C=O bond | -0.742 | -0.331 | 5.6 |
| O=C(C=CCCO)C[N+](=O)[O-] + methane, C -> CC=CCCO + O=CC[N+](=O)[O-] | exchange of groups with methane | 0.467 | 0.310 | -5.2 |
| O=C(C=CCCO)C[N+](=O)[O-] + hydrogen bromide, Br -> O=C(C[N+](=O)[O-])C(Br)CCCO | addition of hydrogen bromide to the C=C bond | -0.669 | -0.133 | 2.2 |
| O=C(C=CCCO)C[N+](=O)[O-] + methane, C -> CC(=O)C=CCCO + nitromethane, C[N+](=O)[O-] | exchange of groups with methane | -0.028 | -0.147 | 2.5 |
| O=C(C=CCCO)C[N+](=O)[O-] + water, O -> O=C(CC(O)CCO)C[N+](=O)[O-] | addition of water to the C=C bond | -0.526 | -0.032 | 0.5 |
| COC1CCN(C(N)=O)C1 + water, O -> COC1CCN(C(=O)O)C1 + ammonia, N | hydrolysis of the C(=O)-N bond | -0.045 | -0.049 | 0.8 |
| COC1CCN(C(N)=O)C1 + chlorine, ClCl -> NC(=O)N1CCC(OCCl)C1 + hydrogen chloride, Cl | chlorination of a saturated carbon | -1.351 | -1.333 | 22.5 |
| COC1CCN(C(N)=O)C1 + chlorine, ClCl -> COC1(Cl)CCN(C(N)=O)C1 + hydrogen chloride, Cl | chlorination of a saturated carbon | -1.463 | -1.428 | 24.1 |